Bonds broken and formed, calculated (gas phase, 298.15 K, bond dissociation enthalpies in kJ/mol, machine-learned potential, ±3 kJ/mol):

CC(=O)NCC=Cc1cccc(C(=O)O)c1 + chlorine (ClCl) → hydrogen chloride (Cl) + CC(=O)NC(Cl)C=Cc1cccc(C(=O)O)c1
Broken: H-C in CC(=O)NCC=Cc1cccc(C(=O)O)c1 320.9, Cl-Cl in chlorine (ClCl) 242.0
Formed: H-Cl in hydrogen chloride (Cl) 431.1, C-Cl in CC(=O)NC(Cl)C=Cc1cccc(C(=O)O)c1 257.1
ΔH = 562.9 - 688.2 = -125.3 kJ/mol